**Effects of one substituent (computed, isolated molecules, 298.15 K, machine-learned potential, ±0.5 kcal/mol)**

Bond dissociation enthalpy:

substituent	molecule	product	bond dissociation enthalpy (kcal/mol)
isopropenyl	C=C(C)CC(N)C(=O)O	C=C(C)[CH]C(N)C(=O)O + [H]	90.1
methoxy	COCC(N)C(=O)O	CO[CH]C(N)C(=O)O + [H]	95.7
carboxy	NC(CC(=O)O)C(=O)O	NC([CH]C(=O)O)C(=O)O + [H]	96.1
mercapto	NC(CS)C(=O)O	NC([CH]S)C(=O)O + [H]	96.5
H	CC(N)C(=O)O	[CH2]C(N)C(=O)O + [H]	102.4
difluoromethyl	NC(CC(F)F)C(=O)O	NC([CH]C(F)F)C(=O)O + [H]	103.2

substituent	molecule	product	bond dissociation enthalpy (kcal/mol)
vinyl	C=CNC(C=C)C(=O)O	C=C[NH] + C=C[CH]C(=O)O	53.8
mercapto	C=CNC(S)C(=O)O	C=C[NH] + O=C(O)[CH]S	56.6
4-nitrophenyl	C=CNC(C(=O)O)c1ccc([N+](=O)[O-])cc1	C=C[NH] + O=C(O)[CH]c1ccc([N+](=O)[O-])cc1	57.3
4-(trifluoromethyl)phenyl	C=CNC(C(=O)O)c1ccc(C(F)(F)F)cc1	C=C[NH] + O=C(O)[CH]c1ccc(C(F)(F)F)cc1	57.4
hydroxy	C=CNC(O)C(=O)O	C=C[NH] + O=C(O)[CH]O	59.5
cyano	C=CNC(C#N)C(=O)O	C=C[NH] + N#C[CH]C(=O)O	59.8
methoxycarbonyl	C=CNC(C(=O)O)C(=O)OC	C=C[NH] + COC(=O)[CH]C(=O)O	63.5
H	C=CNCC(=O)O	C=C[NH] + [CH2]C(=O)O	68.5

Proton affinity:

substituent	molecule	product	proton affinity (kcal/mol)
cyano	N#CC1CCOC1=O	N#CC1CC[OH+]C1=O	168.6
nitro	O=C1OCCC1[N+](=O)[O-]	O=C1[OH+]CCC1[N+](=O)[O-]	169.3
trifluoromethyl	O=C1OCCC1C(F)(F)F	O=C1[OH+]CCC1C(F)(F)F	173.1
trifluoromethoxy	O=C1OCCC1OC(F)(F)F	O=C1[OH+]CCC1OC(F)(F)F	173.4
chloro	O=C1OCCC1Cl	O=C1[OH+]CCC1Cl	175.5
cyanomethyl	N#CCC1CCOC1=O	N#CCC1CC[OH+]C1=O	176.4
methylsulfonyl	CS(=O)(=O)C1CCOC1=O	CS(=O)(=O)C1CC[OH+]C1=O	176.7
bromo	O=C1OCCC1Br	O=C1[OH+]CCC1Br	176.9
formyl	O=CC1CCOC1=O	O=CC1CC[OH+]C1=O	177.1
hydroxy	O=C1OCCC1O	O=C1[OH+]CCC1O	178.1
4-pyridyl	O=C1OCCC1c1ccncc1	O=C1[OH+]CCC1c1ccncc1	179.7
acetyl	CC(=O)C1CCOC1=O	CC(=O)C1CC[OH+]C1=O	180.5
fluoromethyl	O=C1OCCC1CF	O=C1[OH+]CCC1CF	180.7
methoxycarbonyl	COC(=O)C1CCOC1=O	COC(=O)C1CC[OH+]C1=O	181.9
acetoxy	CC(=O)OC1CCOC1=O	CC(=O)OC1CC[OH+]C1=O	182.1
propargyl	C#CCC1CCOC1=O	C#CCC1CC[OH+]C1=O	183.1
methylthio	CSC1CCOC1=O	CSC1CC[OH+]C1=O	183.9
hydroxymethyl	O=C1OCCC1CO	O=C1[OH+]CCC1CO	185.0
carboxymethyl	O=C(O)CC1CCOC1=O	O=C(O)CC1CC[OH+]C1=O	187.0
2-hydroxyethyl	O=C1OCCC1CCO	O=C1[OH+]CCC1CCO	189.6